# Reaction enthalpies from bond strengths (computed, gas phase, 298.15 K, bond dissociation enthalpies in kcal/mol, ±0.6 kcal/mol)

C#CC1CCCC(C2CC2)C1 + chlorine (ClCl) -> chloroacetylene (C#CCl) + ClC1CCCC(C2CC2)C1
Broken: C-C in C#CC1CCCC(C2CC2)C1 124.5, Cl-Cl in chlorine (ClCl) 57.8
Formed: C-Cl in chloroacetylene (C#CCl) 109.6, C-Cl in ClC1CCCC(C2CC2)C1 86.3
ΔH = 182.3 - 195.9 = -13.6 kcal/mol